Calculated electron affinities of radicals (isolated molecules, 298.15 K, ±0.5 kcal/mol):

| radical | anion | electron affinity (kcal/mol) |
| --- | --- | --- |
| O=C[C]1CCN(C=O)C(=O)C1 | O=C[C-]1CCN(C=O)C(=O)C1 | 53.3 |
| O=CC1[CH]C(=O)N(C=O)CC1 | O=CC1[CH-]C(=O)N(C=O)CC1 | 60.5 |
| CC(C)(C)c1ccc(C([NH])=O)nn1 | CC(C)(C)c1ccc(C([NH-])=O)nn1 | 71.9 |
| CC(C)COC(=O)c1cccc(C([O])=O)c1 | CC(C)COC(=O)c1cccc(C(=O)[O-])c1 | 87.7 |